## Proton affinities, calculated (isolated molecules, 298.15 K, ±2 kJ/mol)

### C=C(C)C1=CC(C#N)C1

| ion formed | atom | proton affinity (kJ/mol) |
| --- | --- | --- |
| C=C(C)C1=CC(C#[NH+])C1 | N | 816 |

### C=C(C)C1=CC(C(N)=O)C1

| ion formed | atom | proton affinity (kJ/mol) |
| --- | --- | --- |
| C=C(C)C1=CC(C(N)=[OH+])C1 | O | 906 |